Enthalpies of isomers, calculated (gas phase, 298.15 K, ±1.7 kJ/mol)

C14H21N:

{"isomer": "CC(C)C/C=C/c1cccc(N(C)C)c1", "delta_h_relative_to_the_lowest_isomer_listed_kj_per_mol": 0.0}
{"isomer": "CC(C)C/C=C\\c1cccc(N(C)C)c1", "delta_h_relative_to_the_lowest_isomer_listed_kj_per_mol": 8.3}

C8H10O:

{"isomer": "c1cc2c(o1)CCCC2", "delta_h_relative_to_the_lowest_isomer_listed_kj_per_mol": 0.0}
{"isomer": "CC#C/C=C\\CC(C)=O", "delta_h_relative_to_the_lowest_isomer_listed_kj_per_mol": 158.5}
{"isomer": "C#C[C@@H]1C[C@@H](C=C)CO1", "delta_h_relative_to_the_lowest_isomer_listed_kj_per_mol": 238.6}
{"isomer": "C#CCC(=C)/C=C/CO", "delta_h_relative_to_the_lowest_isomer_listed_kj_per_mol": 248.8}

C7H9NO3:

{"isomer": "N#CC[C@@H](CC=O)CC(=O)O", "delta_h_relative_to_the_lowest_isomer_listed_kj_per_mol": 0.0}
{"isomer": "CC(=O)O[C@@H](CC#N)CC=O", "delta_h_relative_to_the_lowest_isomer_listed_kj_per_mol": 30.7}
{"isomer": "COC(=O)[C@@H](C=O)CCC#N", "delta_h_relative_to_the_lowest_isomer_listed_kj_per_mol": 53.7}
{"isomer": "COC(=O)C[C@@H](C#N)CC=O", "delta_h_relative_to_the_lowest_isomer_listed_kj_per_mol": 56.7}
{"isomer": "CC#C[C@@H](CC(N)=O)C(=O)O", "delta_h_relative_to_the_lowest_isomer_listed_kj_per_mol": 58.7}
{"isomer": "C#CCC[C@@H](C(N)=O)C(=O)O", "delta_h_relative_to_the_lowest_isomer_listed_kj_per_mol": 65.1}
{"isomer": "N#CC[C@@H](C[C@H]1CO1)C(=O)O", "delta_h_relative_to_the_lowest_isomer_listed_kj_per_mol": 103.1}
{"isomer": "C#CC[C@@H](CCC(=O)O)N=O", "delta_h_relative_to_the_lowest_isomer_listed_kj_per_mol": 345.0}
{"isomer": "C#CCC[C@@H](N=O)OC(C)=O", "delta_h_relative_to_the_lowest_isomer_listed_kj_per_mol": 367.9}
{"isomer": "COC[C@@H](N=O)c1ccco1", "delta_h_relative_to_the_lowest_isomer_listed_kj_per_mol": 369.1}
{"isomer": "C#CCC[C@@H](N=O)C(=O)OC", "delta_h_relative_to_the_lowest_isomer_listed_kj_per_mol": 402.1}
{"isomer": "C#CC[C@@H](CC=O)C[N+](=O)[O-]", "delta_h_relative_to_the_lowest_isomer_listed_kj_per_mol": 461.8}